# Torsional energies (computed, isolated molecules, the rest relaxed at each angle, atoms numbered as in the SMILES, hydrogens last, ±0.004 eV)

## CC(C)(C)CC#N

C1-C2-C5-C6 angle (degrees),relative energy (eV)
-150,0.101
-120,0.213
-90,0.096
-60,0.000
-30,0.101
0,0.213
30,0.101
60,0.000
90,0.096
120,0.213
150,0.101
180,0.000

## C[C@@H](C#N)c1ccncc1

C1-C2-C5-C6 angle (degrees),relative energy (eV)
-150,0.050
-120,0.012
-90,0.001
-60,0.030
-30,0.066
0,0.059
30,0.051
60,0.012
90,0.003
120,0.032
150,0.066
180,0.058

## CC(C)[C@@H](C)O

C1-C2-C4-C5 angle (degrees),relative energy (eV)
-150,0.161
-120,0.305
-90,0.125
-60,0.016
-30,0.092
0,0.200
30,0.074
60,0.000
90,0.089
120,0.188
150,0.068
180,0.015